Effects of one substituent (calculated, gas phase, 298.15 K, from a machine-learned potential, ±0.03 eV):

Bond dissociation enthalpy:

| substituent | molecule | product | bond dissociation enthalpy (eV) |
| --- | --- | --- | --- |
| H | COC(=O)CCc1ccccc1 | [CH2]C(=O)OC + [CH2]c1ccccc1 | 3.224 |
| methyl | COC(=O)CCc1cccc(C)c1 | [CH2]C(=O)OC + [CH2]c1cccc(C)c1 | 3.225 |
| cyclopropyl | COC(=O)CCc1cccc(C2CC2)c1 | [CH2]C(=O)OC + [CH2]c1cccc(C2CC2)c1 | 3.228 |
| fluoro | COC(=O)CCc1cccc(F)c1 | [CH2]C(=O)OC + [CH2]c1cccc(F)c1 | 3.229 |
| ethyl | CCc1cccc(CCC(=O)OC)c1 | [CH2]c1cccc(CC)c1 + [CH2]C(=O)OC | 3.237 |
| bromo | COC(=O)CCc1cccc(Br)c1 | [CH2]C(=O)OC + [CH2]c1cccc(Br)c1 | 3.238 |
| aminomethyl | COC(=O)CCc1cccc(CN)c1 | [CH2]C(=O)OC + [CH2]c1cccc(CN)c1 | 3.238 |
| vinyl | C=Cc1cccc(CCC(=O)OC)c1 | [CH2]c1cccc(C=C)c1 + [CH2]C(=O)OC | 3.238 |
| ethynyl | C#Cc1cccc(CCC(=O)OC)c1 | C#Cc1cccc([CH2])c1 + [CH2]C(=O)OC | 3.240 |
| isopropyl | COC(=O)CCc1cccc(C(C)C)c1 | [CH2]C(=O)OC + [CH2]c1cccc(C(C)C)c1 | 3.243 |
| hydroxy | COC(=O)CCc1cccc(O)c1 | [CH2]C(=O)OC + [CH2]c1cccc(O)c1 | 3.243 |
| trifluoromethyl | COC(=O)CCc1cccc(C(F)(F)F)c1 | [CH2]C(=O)OC + [CH2]c1cccc(C(F)(F)F)c1 | 3.245 |
| mercapto | COC(=O)CCc1cccc(S)c1 | [CH2]C(=O)OC + [CH2]c1cccc(S)c1 | 3.245 |
| carboxy | COC(=O)CCc1cccc(C(=O)O)c1 | [CH2]C(=O)OC + [CH2]c1cccc(C(=O)O)c1 | 3.253 |
| cyano | COC(=O)CCc1cccc(C#N)c1 | [CH2]C(=O)OC + [CH2]c1cccc(C#N)c1 | 3.256 |
| acetamido | COC(=O)CCc1cccc(NC(C)=O)c1 | [CH2]C(=O)OC + [CH2]c1cccc(NC(C)=O)c1 | 3.258 |
| acetyl | COC(=O)CCc1cccc(C(C)=O)c1 | [CH2]C(=O)OC + [CH2]c1cccc(C(C)=O)c1 | 3.259 |
| nitro | COC(=O)CCc1cccc([N+](=O)[O-])c1 | [CH2]C(=O)OC + [CH2]c1cccc([N+](=O)[O-])c1 | 3.261 |
| methylsulfonyl | COC(=O)CCc1cccc(S(C)(=O)=O)c1 | [CH2]C(=O)OC + [CH2]c1cccc(S(C)(=O)=O)c1 | 3.262 |
| acetoxy | COC(=O)CCc1cccc(OC(C)=O)c1 | [CH2]C(=O)OC + [CH2]c1cccc(OC(C)=O)c1 | 3.295 |

Deprotonation enthalpy:

| substituent | molecule | product | deprotonation enthalpy (eV) |
| --- | --- | --- | --- |
| methylsulfonyl | CSc1cc(S(C)(=O)=O)n[nH]1 | CSc1cc(S(C)(=O)=O)n[n-]1 | 14.277 |
| cyano | CSc1cc(C#N)n[nH]1 | CSc1cc(C#N)n[n-]1 | 14.358 |
| acetyl | CSc1cc(C(C)=O)n[nH]1 | CSc1cc(C(C)=O)n[n-]1 | 14.574 |
| methoxycarbonyl | COC(=O)c1cc(SC)[nH]n1 | COC(=O)c1cc(SC)[n-]n1 | 14.639 |
| acetamido | CSc1cc(NC(C)=O)n[nH]1 | CSc1cc(NC(C)=O)n[n-]1 | 14.752 |
| chloro | CSc1cc(Cl)n[nH]1 | CSc1cc(Cl)n[n-]1 | 14.758 |
| ethynyl | C#Cc1cc(SC)[nH]n1 | C#Cc1cc(SC)[n-]n1 | 14.784 |
| hydroxymethyl | CSc1cc(CO)n[nH]1 | CSc1cc(CO)n[n-]1 | 14.787 |
| phenyl | CSc1cc(-c2ccccc2)n[nH]1 | CSc1cc(-c2ccccc2)n[n-]1 | 14.806 |
| fluoro | CSc1cc(F)n[nH]1 | CSc1cc(F)n[n-]1 | 14.885 |
| vinyl | C=Cc1cc(SC)[nH]n1 | C=Cc1cc(SC)[n-]n1 | 14.903 |
| aminomethyl | CSc1cc(CN)n[nH]1 | CSc1cc(CN)n[n-]1 | 14.951 |
| benzyl | CSc1cc(Cc2ccccc2)n[nH]1 | CSc1cc(Cc2ccccc2)n[n-]1 | 14.951 |
| tert-butyl | CSc1cc(C(C)(C)C)n[nH]1 | CSc1cc(C(C)(C)C)n[n-]1 | 15.029 |
| cyclopropyl | CSc1cc(C2CC2)n[nH]1 | CSc1cc(C2CC2)n[n-]1 | 15.058 |
| isopropyl | CSc1cc(C(C)C)n[nH]1 | CSc1cc(C(C)C)n[n-]1 | 15.079 |
| ethyl | CCc1cc(SC)[nH]n1 | CCc1cc(SC)[n-]n1 | 15.099 |
| dimethylamino | CSc1cc(N(C)C)n[nH]1 | CSc1cc(N(C)C)n[n-]1 | 15.119 |
| H | CSc1ccn[nH]1 | CSc1ccn[n-]1 | 15.136 |
| methyl | CSc1cc(C)n[nH]1 | CSc1cc(C)n[n-]1 | 15.189 |

Proton affinity:

| substituent | molecule | product | proton affinity (eV) |
| --- | --- | --- | --- |
| bromo | C#CCC(Br)(OC)OC | C#CCC(Br)(OC)[OH+]C | 8.237 |
| difluoromethyl | C#CCC(OC)(OC)C(F)F | C#CCC(OC)([OH+]C)C(F)F | 8.348 |
| 4-cyanophenyl | C#CCC(OC)(OC)c1ccc(C#N)cc1 | C#CCC(OC)([OH+]C)c1ccc(C#N)cc1 | 8.513 |
| H | C#CCC(OC)OC | C#CCC(OC)[OH+]C | 8.602 |
| propargyl | C#CCC(CC#C)(OC)OC | C#CCC(CC#C)(OC)[OH+]C | 8.705 |
| vinyl | C#CCC(C=C)(OC)OC | C#CCC(C=C)(OC)[OH+]C | 8.706 |
| methoxycarbonyl | C#CCC(OC)(OC)C(=O)OC | C#CCC(OC)([OH+]C)C(=O)OC | 8.821 |
| methyl | C#CCC(C)(OC)OC | C#CCC(C)(OC)[OH+]C | 8.829 |